**Bonds broken and formed, calculated (gas phase, 298.15 K, bond dissociation enthalpies in kJ/mol, from a machine-learned potential, ±2 kJ/mol)**

CS(=O)(=O)c1ccc(Br)cn1 + chlorine, ClCl -> CS(=O)(=O)c1ncc(Br)cc1Cl + hydrogen chloride, Cl: ΔH -98 kJ/mol
  broken: C-H in CS(=O)(=O)c1ccc(Br)cn1 485, Cl-Cl in chlorine, ClCl 242
  formed: C-Cl in CS(=O)(=O)c1ncc(Br)cc1Cl 394, H-Cl in hydrogen chloride, Cl 431

NCc1ncccc1Br + methane, C -> bromomethane, CBr + 2-aminomethylpyridine, NCc1ccccn1: ΔH 14 kJ/mol
  broken: Br-C in NCc1ncccc1Br 342, C-H in methane, C 438
  formed: Br-C in bromomethane, CBr 294, C-H in 2-aminomethylpyridine, NCc1ccccn1 472